Calculated conformers (gas phase, atoms numbered as in the SMILES, hydrogens last, ±0.4 kJ/mol)

**C#CC1=C[C@H]1C1CC1**

| conformer | shape | relative energy (kJ/mol) |
| --- | --- | --- |
| 1 | C4-C5-C6-C7 -65° | 0.0 |
| 2 | C4-C5-C6-C7 173° | 1.3 |

**COc1nccnc1C(F)F**

| conformer | shape | relative energy (kJ/mol) |
| --- | --- | --- |
| 1 | C1-O2-C3-N4 1°; N7-C8-C9-F10 -121° | 0.0 |
| 2 | C1-O2-C3-N4 0°; N7-C8-C9-F10 22° | 5.1 |

**O=N[C@H](CF)Cc1ccc(F)cc1**

| conformer | shape | relative energy (kJ/mol) |
| --- | --- | --- |
| 1 | O1-N2-C3-C4 -135°; N2-C3-C4-F5 69°; N2-C3-C6-C7 -177°; C3-C6-C7-C8 -107° | 0.0 |
| 2 | O1-N2-C3-C4 2°; N2-C3-C4-F5 179°; N2-C3-C6-C7 71°; C3-C6-C7-C8 94° | 0.0 |
| 3 | O1-N2-C3-C4 -128°; N2-C3-C4-F5 68°; N2-C3-C6-C7 -69°; C3-C6-C7-C8 -84° | 0.7 |
| 4 | O1-N2-C3-C4 9°; N2-C3-C4-F5 73°; N2-C3-C6-C7 75°; C3-C6-C7-C8 99° | 3.5 |
| 5 | O1-N2-C3-C4 -128°; N2-C3-C4-F5 71°; N2-C3-C6-C7 70°; C3-C6-C7-C8 -80° | 4.4 |

**O=S(=O)(Nc1cnccn1)c1ccc2[nH]c3c(c2c1)COCC3**

| conformer | shape | relative energy (kJ/mol) |
| --- | --- | --- |
| 1 | O1-S2-N4-C5 171°; S2-N4-C5-C6 47°; O1-S2-C11-C12 -26° | 0.0 |
| 2 | O1-S2-N4-C5 61°; S2-N4-C5-C6 -47°; O1-S2-C11-C12 163° | 0.2 |
| 3 | O1-S2-N4-C5 60°; S2-N4-C5-C6 -44°; O1-S2-C11-C12 -20° | 1.7 |
| 4 | O1-S2-N4-C5 58°; S2-N4-C5-C6 -46°; O1-S2-C11-C12 -22° | 1.8 |
| 5 | O1-S2-N4-C5 170°; S2-N4-C5-C6 43°; O1-S2-C11-C12 156° | 1.9 |

**CC(=O)Oc1c[nH]c(C(C)C)n1**

| conformer | shape | relative energy (kJ/mol) |
| --- | --- | --- |
| 1 | C1-C2-O4-C5 -179°; C2-O4-C5-C6 0°; N7-C8-C9-C10 -114° | 0.0 |
| 2 | C1-C2-O4-C5 -180°; C2-O4-C5-C6 1°; N7-C8-C9-C10 -59° | 2.1 |
| 3 | C1-C2-O4-C5 -173°; C2-O4-C5-C6 -104°; N7-C8-C9-C10 -136° | 6.7 |
| 4 | C1-C2-O4-C5 -173°; C2-O4-C5-C6 -97°; N7-C8-C9-C10 -87° | 8.4 |
| 5 | C1-C2-O4-C5 8°; C2-O4-C5-C6 -119°; N7-C8-C9-C10 -97° | 16.3 |

**COC[C@](C)(/C=C/c1nnc(C#C/C=N/O)c(C)n1)/C=N/O**

| conformer | shape | relative energy (kJ/mol) |
| --- | --- | --- |
| 1 | C1-O2-C3-C4 179°; O2-C3-C4-C5 60°; C3-C4-C6-C7 -110°; C6-C7-C8-N9 179°; C14-N15-O16-H34 180° | 0.0 |
| 2 | C1-O2-C3-C4 178°; O2-C3-C4-C5 61°; C3-C4-C6-C7 -103°; C6-C7-C8-N9 5°; C14-N15-O16-H34 180° | 2.6 |
| 3 | C1-O2-C3-C4 -179°; O2-C3-C4-C5 -178°; C3-C4-C6-C7 123°; C6-C7-C8-N9 0°; C14-N15-O16-H34 180° | 3.1 |
| 4 | C1-O2-C3-C4 179°; O2-C3-C4-C5 178°; C3-C4-C6-C7 -136°; C6-C7-C8-N9 -178°; C14-N15-O16-H34 -180° | 3.4 |
| 5 | C1-O2-C3-C4 -180°; O2-C3-C4-C5 -173°; C3-C4-C6-C7 -4°; C6-C7-C8-N9 180°; C14-N15-O16-H34 180° | 4.0 |